**Bonds broken and formed, computed (isolated molecules, 298.15 K, bond dissociation enthalpies in kJ/mol, ±2 kJ/mol)**

C=CCOC(=N)CBr + C → CCBr + C=CCOC=N: ΔH 23 kJ/mol
  broken: C-C in C=CCOC(=N)CBr 386, C-H in C 438
  formed: C-C in CCBr 378, C-H in C=CCOC=N 423

C=CCOC(=N)COC(F)(F)F + N → N=C(N)COC(F)(F)F + C=CCO: ΔH 13 kJ/mol
  broken: C-O in C=CCOC(=N)COC(F)(F)F 420, N-H in N 449
  formed: C-N in N=C(N)COC(F)(F)F 414, O-H in C=CCO 442

CC#CCC(=N)OC + CCl → CC#CC + COC(=N)CCl: ΔH 1 kJ/mol
  broken: C-C in CC#CCC(=N)OC 497, C-Cl in CCl 350
  formed: C-C in CC#CC 524, C-Cl in COC(=N)CCl 322

CC(=N)OCC(C)(C)C + ClCl → CC(C)(C)Cl + CC(=N)OCCl: ΔH -92 kJ/mol
  broken: C-C in CC(=N)OCC(C)(C)C 365, Cl-Cl in ClCl 242
  formed: C-Cl in CC(C)(C)Cl 357, C-Cl in CC(=N)OCCl 342